Electron affinities of radicals, computed (isolated molecules, 298.15 K, ±1.6 kJ/mol):

radical: anion, electron affinity (kJ/mol)
N#C[CH]O: N#C[CH-]O, 108
C[Si](C)(C)C[O]: C[Si](C)(C)C[O-], 145
[O]CC1CO1: [O-]CC1CO1, 202
[O]CCF: [O-]CCF, 205
[O]CO: [O-]CO, 216
OC[S]: OC[S-], 227
[O]CC(F)F: [O-]CC(F)F, 227
[O]CF: [O-]CF, 246
[O]CC(F)(F)F: [O-]CC(F)(F)F, 248
N#CC[O]: N#CC[O-], 266
[O]B(O)CO: [O-]B(O)CO, 331